Tautomers, calculated (isolated molecules, 298.15 K, from a machine-learned potential, ±1.5 kJ/mol)

tautomer A,tautomer B,ΔH (A to B) (kJ/mol),ΔG (A to B) (kJ/mol)
N=c1ncc(Cl)c[nH]1,Nc1ncc(Cl)cn1,-79,-78
C=C(O)C(C)(C)CN,CC(=O)C(C)(C)CN,-41,-46